Computed isomers (isolated molecules, 298.15 K)

C10H7F2N3 (±3 kJ/mol)

isomer: ΔH relative to the lowest isomer listed (kJ/mol)
- FC(F)c1nccc(-c2ccncc2)n1: 0.0
- Fc1nc(/N=C/c2ccccc2)[nH]c1F: 60.5
- C=Cc1c(C(F)F)nnc2ccncc12: 146.0

C11H15N3O6S (±1.3 kJ/mol)

- C[C@H](O[C@]1(N)[C@H]([N+](=O)[O-])[C@H]1Oc1cccnc1)S(C)(=O)=O: 0.0
- C[C@H](O[C@]1(N)[C@@H](Oc2cccnc2)[C@@H]1[N+](=O)[O-])S(C)(=O)=O: 5.4
- C[C@H](O[C@]1(N)[C@@H](Oc2cccnc2)[C@H]1[N+](=O)[O-])S(C)(=O)=O: 15.8
- C[C@H](O[C@]1(N)[C@H](Oc2cccnc2)[C@@H]1[N+](=O)[O-])S(C)(=O)=O: 21.4

C7H11NO2 (±0.8 kJ/mol)

- C#C[C@H]1CC[C@H](NO)OC1: 0.0
- C#C[C@H]1CC[C@@H](NO)OC1: 5.5